Reaction energies, calculated (isolated molecules, 298.15 K, ±0.6 kcal/mol)

reaction	type	ΔH (kcal/mol)	Gibbs energy of reaction (kcal/mol)
O=C(O)c1coc(F)n1 + O[N+](=O)[O-] (nitric acid) ⇌ O=C(O)c1nc(F)oc1[N+](=O)[O-] + O (water)	nitration of the aromatic ring with nitric acid	-14.5	-12.8
O=C(O)c1coc(F)n1 + CN (methylamine) ⇌ CNC(=O)c1coc(F)n1 + O (water)	condensation of the acid with methylamine	-11.5	-11.2
O=C(O)c1coc(F)n1 + ClCl (chlorine) ⇌ O=C(O)c1nc(F)oc1Cl + Cl (hydrogen chloride)	chlorination of the aromatic ring	-23.3	-22.8
O=C(O)c1coc(F)n1 ⇌ Fc1ncco1 + O=C=O (carbon dioxide)	loss of carbon dioxide	-6.8	-17.5
O=C(O)c1coc(S)n1 ⇌ Sc1ncco1 + O=C=O (carbon dioxide)	loss of carbon dioxide	-6.0	-16.7
O=C(O)c1coc(S)n1 + CO (methanol) ⇌ COC(=O)c1coc(S)n1 + O (water)	esterification with methanol	-4.7	-3.8
O=C(O)c1coc(S)n1 + O[N+](=O)[O-] (nitric acid) ⇌ O=C(O)c1nc(S)oc1[N+](=O)[O-] + O (water)	nitration of the aromatic ring with nitric acid	-16.2	-14.4
O=C(O)c1coc(S)n1 + C (methane) ⇌ Cc1coc(S)n1 + O=CO (formic acid)	exchange of groups with methane	5.7	3.4